Bond dissociation enthalpies of CC1(C(=O)O)CSCN1 (computed, gas phase, 298.15 K, machine-learned potential, ±0.02 eV)

| bond | radicals formed | bond dissociation enthalpy (eV) |
| --- | --- | --- |
| C-C | [CH3] (methyl radical) + O=C(O)[C]1CSCN1 | 3.127 |
| C-C | C[C]1CSCN1 + O=[C]O | 3.712 |
| C-O | CC1([C]=O)CSCN1 + [OH] (hydroxyl radical) | 4.737 |
| C-H | [CH2]C1(C(=O)O)CSCN1 + [H] (hydrogen atom) | 4.452 |
| O-H | CC1(C([O])=O)CSCN1 + [H] (hydrogen atom) | 4.775 |
| C-H | CC1(C(=O)O)[CH]SCN1 + [H] (hydrogen atom) | 3.936 |
| C-H | CC1(C(=O)O)CS[CH]N1 + [H] (hydrogen atom) | 3.915 |
| N-H | CC1(C(=O)O)CSC[N]1 + [H] (hydrogen atom) | 4.130 |